**Computed bond dissociation enthalpies (gas phase, 298.15 K, from a machine-learned potential, ±0.4 kcal/mol)**

FC(F)(F)C=CS

{"bond": "S-H", "radicals_formed": "FC(F)(F)C=C[S] + [H]", "bond_dissociation_enthalpy_kcal_per_mol": 84.0}
{"bond": "C-S", "radicals_formed": "[CH]=CC(F)(F)F + [SH]", "bond_dissociation_enthalpy_kcal_per_mol": 88.3}
{"bond": "C-H", "radicals_formed": "FC(F)(F)C=[C]S + [H]", "bond_dissociation_enthalpy_kcal_per_mol": 106.5}
{"bond": "C-C", "radicals_formed": "F[C](F)F + [CH]=CS", "bond_dissociation_enthalpy_kcal_per_mol": 109.4}
{"bond": "C-H", "radicals_formed": "FC(F)(F)[C]=CS + [H]", "bond_dissociation_enthalpy_kcal_per_mol": 114.3}
{"bond": "C-F", "radicals_formed": "[F] + F[C](F)C=CS", "bond_dissociation_enthalpy_kcal_per_mol": 114.8}

OB(O)CCCCl

{"bond": "C-Cl", "radicals_formed": "[CH2]CCB(O)O + [Cl]", "bond_dissociation_enthalpy_kcal_per_mol": 84.8}
{"bond": "C-C", "radicals_formed": "[CH2]B(O)O + [CH2]CCl", "bond_dissociation_enthalpy_kcal_per_mol": 84.8}
{"bond": "C-C", "radicals_formed": "[CH2]CB(O)O + [CH2]Cl", "bond_dissociation_enthalpy_kcal_per_mol": 87.5}
{"bond": "C-H", "radicals_formed": "OB(O)C[CH]CCl + [H]", "bond_dissociation_enthalpy_kcal_per_mol": 94.7}
{"bond": "C-H", "radicals_formed": "OB(O)[CH]CCCl + [H]", "bond_dissociation_enthalpy_kcal_per_mol": 94.9}
{"bond": "C-H", "radicals_formed": "OB(O)CC[CH]Cl + [H]", "bond_dissociation_enthalpy_kcal_per_mol": 97.8}
{"bond": "C-B", "radicals_formed": "O[B]O + [CH2]CCCl", "bond_dissociation_enthalpy_kcal_per_mol": 103.6}
{"bond": "O-H", "radicals_formed": "[O]B(O)CCCCl + [H]", "bond_dissociation_enthalpy_kcal_per_mol": 114.3}
{"bond": "B-O", "radicals_formed": "[OH] + O[B]CCCCl", "bond_dissociation_enthalpy_kcal_per_mol": 149.1}